**Vibrations, calculated (gas phase, harmonic)**

COC(=O)[C@H]1Cc2oc3ccncc3c2CCC[C@@H]1[N+](=O)[O-], C15H16N2O5:

Frequencies (harmonic, cm-1): 26, 35, 46, 57, 70, 86, 116, 149, 152, 163, 194, 208, 221, 235, 267, 300, 311, 313, 377, 379, 415, 428, 433, 506, 510, 542, 576, 590, 606, 661, 673, 689, 714, 738, 776, 782, 795, 807, 828, 829, 880, 887, 913, 921, 934, 941, 978, 986, 1025, 1038, 1047, 1067, 1105, 1112, 1141, 1167, 1174, 1186, 1193, 1212, 1216, 1220, 1239, 1252, 1273, 1298, 1306, 1318, 1324, 1328, 1347, 1357, 1378, 1390, 1400, 1412, 1422, 1432, 1472, 1481, 1486, 1491, 1497, 1498, 1500, 1508, 1519, 1611, 1622, 1656, 1664, 1794, 3027, 3039, 3063, 3066, 3070, 3075, 3081, 3106, 3107, 3112, 3154, 3154, 3166, 3184, 3187, 3224
Zero-point energy: 190.2 kcal/mol
Entropy at 298.15 K (vibrations below 60 cm^-1 counted as 60): 590.2 J/(mol K)
Rotational constants (GHz): 0.546, 0.172, 0.144

C=C/C=C/C=C/C=C/[S@](C)=O, C9H12OS:

Frequencies (harmonic, cm-1): 36, 51, 84, 92, 132, 158, 216, 221, 227, 244, 285, 329, 361, 374, 419, 500, 515, 592, 655, 692, 765, 782, 860, 900, 922, 946, 950, 961, 973, 980, 1016, 1039, 1116, 1146, 1158, 1176, 1212, 1260, 1303, 1314, 1323, 1328, 1329, 1342, 1453, 1456, 1472, 1605, 1650, 1664, 1681, 3043, 3142, 3143, 3146, 3149, 3150, 3152, 3157, 3159, 3159, 3169, 3246
Zero-point energy: 115.9 kcal/mol
Entropy at 298.15 K (vibrations below 60 cm^-1 counted as 60): 471.7 J/(mol K)
Rotational constants (GHz): 4.610, 0.222, 0.217

C=C/C=C/C=C/C=C\[S@](C)=O, C9H12OS:

Frequencies (harmonic, cm-1): 28, 55, 57, 107, 143, 150, 219, 222, 243, 250, 291, 324, 357, 366, 467, 506, 549, 645, 657, 686, 719, 728, 862, 905, 919, 951, 954, 960, 972, 977, 1016, 1041, 1077, 1122, 1162, 1191, 1225, 1263, 1310, 1319, 1324, 1328, 1330, 1395, 1454, 1456, 1471, 1596, 1644, 1660, 1678, 3045, 3131, 3134, 3141, 3148, 3152, 3153, 3160, 3160, 3165, 3211, 3245
Zero-point energy: 116.0 kcal/mol
Entropy at 298.15 K (vibrations below 60 cm^-1 counted as 60): 471.4 J/(mol K)
Rotational constants (GHz): 3.367, 0.264, 0.252